## Acidities of CCC1CC(=O)N(S(C)(=O)=O)C1 (calculated, gas phase, 298.15 K, ±0.02 eV)

| ion formed | atom | deprotonation enthalpy (eV) |
| --- | --- | --- |
| CCC1[CH-]C(=O)N(S(C)(=O)=O)C1 | C | 15.385 |
| [CH2-]S(=O)(=O)N1CC(CC)CC1=O | C | 15.612 |